## Bonds broken and formed (computed, gas phase, 298.15 K, bond dissociation enthalpies in kJ/mol, ±2 kJ/mol)

O=CN1CCCC1=O + F → O=C1CCCN1F + C=O: ΔH 330 kJ/mol
  broken: N-C in O=CN1CCCC1=O 423, F-H in F 570
  formed: N-F in O=C1CCCN1F 295, C-H in C=O 368

NCC(=O)C(=O)CC(N)=O + O → NO + NCC(=O)C(=O)CC=O: ΔH 274 kJ/mol
  broken: N-C in NCC(=O)C(=O)CC(N)=O 420, O-H in O 496
  formed: N-O in NO 266, C-H in NCC(=O)C(=O)CC=O 376

C1CCOCOCC1 + CCl → C + ClC1OCCCCCO1: ΔH -38 kJ/mol
  broken: H-C in C1CCOCOCC1 406, C-Cl in CCl 350
  formed: H-C in C 438, C-Cl in ClC1OCCCCCO1 356

O=C(CF)CS + ClCl → O=C(CF)C(S)Cl + Cl: ΔH -106 kJ/mol
  broken: C-H in O=C(CF)CS 336, Cl-Cl in ClCl 242
  formed: C-Cl in O=C(CF)C(S)Cl 253, H-Cl in Cl 431

Oc1ccc(S)nn1 + CCl → CS + Oc1ccc(Cl)nn1: ΔH 9 kJ/mol
  broken: S-C in Oc1ccc(S)nn1 360, C-Cl in CCl 350
  formed: S-C in CS 311, C-Cl in Oc1ccc(Cl)nn1 390